Calculated forces (±0.009 eV/Å), one bond to hydrogen stretched or pressed. Atoms in the order of the SMILES, hydrogens last

molecule	bond	relaxed length (Å)	length (Å)	force on H, away from its neighbour (eV/Å)	energy above the relaxed shape (eV)
O=C1N[C@H]([C@@H]2CO2)[C@H]1c1ccc(C(F)(F)F)cc1	N3–H19	1.006	1.108	-3.327	0.186